## Computed bonds broken and formed (isolated molecules, 298.15 K, bond dissociation enthalpies in kJ/mol, ±2 kJ/mol)

C=CC(OC(=O)CSC)C(N)=O + chloromethane, CCl -> dimethyl sulfide, CSC + C=CC(OC(=O)CCl)C(N)=O
Broken: S-C in C=CC(OC(=O)CSC)C(N)=O 297, C-Cl in chloromethane, CCl 350
Formed: S-C in dimethyl sulfide, CSC 304, C-Cl in C=CC(OC(=O)CCl)C(N)=O 323
ΔH = 647 - 627 = 20 kJ/mol